Conformers, calculated (gas phase, atoms numbered as in the SMILES, hydrogens last, machine-learned potential, ±0.1 kcal/mol)

Br[C@H]1CSCS1:

conformer	shape	ΔE (kcal/mol)
1	differs in other angles	0.00
2	differs in other angles	0.77

CC(=O)O[C@H](C)c1ccc(C)cc1:

conformer	shape	ΔE (kcal/mol)
1	C1-C2-O4-C5 -176°; C2-O4-C5-C6 -159°; O4-C5-C7-C8 -122°	0.00
2	C1-C2-O4-C5 -180°; C2-O4-C5-C6 -83°; O4-C5-C7-C8 46°	0.29
3	C1-C2-O4-C5 176°; C2-O4-C5-C6 67°; O4-C5-C7-C8 110°	3.12
4	C1-C2-O4-C5 10°; C2-O4-C5-C6 -166°; O4-C5-C7-C8 -148°	5.80
5	C1-C2-O4-C5 -9°; C2-O4-C5-C6 -89°; O4-C5-C7-C8 -146°	7.85

C[C@]1(NC(=O)[C@H]2CCCC[C@H]2C=O)Cc2ccnnc2C1:

conformer	shape	ΔE (kcal/mol)
1	C1-C2-N3-C4 -177°; C2-N3-C4-O5 -3°; N3-C4-C6-C7 154°; C10-C11-C12-O13 146°; C4 on C6 axial; C12 on C11 equatorial; hydrogen bond N3-H···O13 2.05 Å	0.00
2	C1-C2-N3-C4 177°; C2-N3-C4-O5 8°; N3-C4-C6-C7 -40°; C10-C11-C12-O13 117°; C4 on C6 equatorial; C12 on C11 axial; hydrogen bond N3-H···O13 2.13 Å	0.25
3	C1-C2-N3-C4 -68°; C2-N3-C4-O5 6°; N3-C4-C6-C7 -36°; C10-C11-C12-O13 118°; C4 on C6 equatorial; C12 on C11 axial; hydrogen bond N3-H···O13 2.18 Å	0.61
4	C1-C2-N3-C4 62°; C2-N3-C4-O5 4°; N3-C4-C6-C7 -46°; C10-C11-C12-O13 118°; C4 on C6 equatorial; C12 on C11 axial; hydrogen bond N3-H···O13 2.06 Å	1.08
5	C1-C2-N3-C4 -178°; C2-N3-C4-O5 -1°; N3-C4-C6-C7 158°; C10-C11-C12-O13 -13°; C4 on C6 equatorial; C12 on C11 axial	2.16

C[C@]1(NC(=O)[C@H]2CCCC[C@@H]2C=O)Cc2ccnnc2C1:

conformer	shape	ΔE (kcal/mol)
1	C1-C2-N3-C4 179°; C2-N3-C4-O5 4°; N3-C4-C6-C7 103°; C10-C11-C12-O13 -3°; C4 on C6 equatorial; C12 on C11 equatorial	0.00
2	C1-C2-N3-C4 179°; C2-N3-C4-O5 4°; N3-C4-C6-C7 61°; C10-C11-C12-O13 -133°; C4 on C6 axial; C12 on C11 axial	0.51
3	C1-C2-N3-C4 -67°; C2-N3-C4-O5 -3°; N3-C4-C6-C7 55°; C10-C11-C12-O13 -133°; C4 on C6 axial; C12 on C11 axial	1.02
4	C1-C2-N3-C4 -66°; C2-N3-C4-O5 -5°; N3-C4-C6-C7 48°; C10-C11-C12-O13 5°; C4 on C6 axial; C12 on C11 axial	2.12
5	C1-C2-N3-C4 -178°; C2-N3-C4-O5 -3°; N3-C4-C6-C7 152°; C10-C11-C12-O13 -128°; hydrogen bond N3-H···O13 2.19 Å	2.55

OCCc1cnsc1Cl:

conformer	shape	ΔE (kcal/mol)
1	H10-O1-C2-C3 70°; O1-C2-C3-C4 -62°; C2-C3-C4-C5 93°	0.00
2	H10-O1-C2-C3 -174°; O1-C2-C3-C4 65°; C2-C3-C4-C5 -80°	0.23
3	H10-O1-C2-C3 -63°; O1-C2-C3-C4 63°; C2-C3-C4-C5 77°	0.52
4	H10-O1-C2-C3 178°; O1-C2-C3-C4 179°; C2-C3-C4-C5 -95°	0.73
5	H10-O1-C2-C3 -68°; O1-C2-C3-C4 -178°; C2-C3-C4-C5 94°	0.82

C/C=C\[C@H](C=O)c1ccc(F)cc1:

conformer	shape	ΔE (kcal/mol)
1	C2-C3-C4-C5 -73°; C3-C4-C5-O6 115°; C3-C4-C7-C8 -132°	0.00
2	C2-C3-C4-C5 -171°; C3-C4-C5-O6 -6°; C3-C4-C7-C8 -142°	0.00
3	C2-C3-C4-C5 -71°; C3-C4-C5-O6 113°; C3-C4-C7-C8 -133°	0.01
4	C2-C3-C4-C5 -147°; C3-C4-C5-O6 -6°; C3-C4-C7-C8 -112°	0.25
5	C2-C3-C4-C5 -138°; C3-C4-C5-O6 -8°; C3-C4-C7-C8 -113°	0.27